Conformers, computed (gas phase, atoms numbered as in the SMILES, hydrogens last, ±0.4 kJ/mol)

**C=C[C@H](CCl)O/C=C\B(O)O**

conformer	shape	ΔE (kJ/mol)
1	C1-C2-C3-C4 -115°; C2-C3-C4-Cl5 178°; C2-C3-O6-C7 -69°; C3-O6-C7-C8 -164°; C7-C8-B9-O10 6°	0.0
2	C1-C2-C3-C4 -117°; C2-C3-C4-Cl5 -61°; C2-C3-O6-C7 -69°; C3-O6-C7-C8 167°; C7-C8-B9-O10 179°	0.7
3	C1-C2-C3-C4 -112°; C2-C3-C4-Cl5 176°; C2-C3-O6-C7 -139°; C3-O6-C7-C8 -177°; C7-C8-B9-O10 -1°	4.9

**COc1cc(N)ccc1Cl**

conformer	shape	ΔE (kJ/mol)
1	C1-O2-C3-C4 1°; C4-C5-N6-H15 158°	0.0
2	C1-O2-C3-C4 -100°; C4-C5-N6-H15 -26°	8.2

**Sc1cc2nnccc2cn1**

conformer	shape	ΔE (kJ/mol)
1	H12-S1-C2-C3 179°	0.0
2	H12-S1-C2-C3 0°	2.4

**CC(C)c1ccc(C=O)c(C(=O)NCc2cnccn2)c1**

conformer	shape	ΔE (kJ/mol)
1	C1-C2-C4-C5 -157°; C6-C7-C8-O9 7°; C7-C10-C11-O12 40°; C10-C11-N13-C14 -180°; C11-N13-C14-C15 -178°	0.0
2	C1-C2-C4-C5 -61°; C6-C7-C8-O9 -10°; C7-C10-C11-O12 -39°; C10-C11-N13-C14 -175°; C11-N13-C14-C15 79°	0.5
3	C1-C2-C4-C5 -118°; C6-C7-C8-O9 6°; C7-C10-C11-O12 45°; C10-C11-N13-C14 -168°; C11-N13-C14-C15 80°	0.6
4	C1-C2-C4-C5 -65°; C6-C7-C8-O9 5°; C7-C10-C11-O12 46°; C10-C11-N13-C14 -172°; C11-N13-C14-C15 80°	1.1
5	C1-C2-C4-C5 150°; C6-C7-C8-O9 -5°; C7-C10-C11-O12 -45°; C10-C11-N13-C14 162°; C11-N13-C14-C15 -86°	1.9

**[SiH3]C/N=C\c1ccc(Cl)cc1**

conformer	shape	ΔE (kJ/mol)
1	Si1-C2-N3-C4 -110°; N3-C4-C5-C6 -136°	0.0
2	Si1-C2-N3-C4 -104°; N3-C4-C5-C6 122°	3.6
3	Si1-C2-N3-C4 102°; N3-C4-C5-C6 64°	3.6
4	Si1-C2-N3-C4 113°; N3-C4-C5-C6 -126°	3.7

**N#CC[C@H](CCF)N=O**

conformer	shape	ΔE (kJ/mol)
1	C2-C3-C4-C5 -61°; C3-C4-C5-C6 -64°; C4-C5-C6-F7 68°; C3-C4-N8-O9 0°	0.0
2	C2-C3-C4-C5 -61°; C3-C4-C5-C6 174°; C4-C5-C6-F7 -62°; C3-C4-N8-O9 -127°	1.8
3	C2-C3-C4-C5 -167°; C3-C4-C5-C6 -57°; C4-C5-C6-F7 71°; C3-C4-N8-O9 4°	2.8
4	C2-C3-C4-C5 -180°; C3-C4-C5-C6 168°; C4-C5-C6-F7 -64°; C3-C4-N8-O9 -137°	3.8
5	C2-C3-C4-C5 -180°; C3-C4-C5-C6 72°; C4-C5-C6-F7 -68°; C3-C4-N8-O9 -139°	4.7